**Geometry and vibrations (calculated, isolated molecules, Å, at the energy minimum)**

O/N=C/c1cccc2cnnnc12, C8H6N4O

19
C8H6N4O
N -0.8959 -1.7904 -0.5433
N -1.7333 -2.5933 0.0082
H 0.6758 2.5747 1.8754
H 0.5739 -1.0345 -2.3733
H -2.3389 -1.1180 2.8672
C 0.8349 1.3541 0.1118
N -2.2581 -2.3461 1.2507
H 1.5399 2.0164 -0.3693
C -0.9788 -0.3278 1.3659
O 2.1492 0.1268 -3.6994
C -1.8938 -1.2653 1.8898
C 0.4406 0.2099 -0.5553
C 0.3396 1.6692 1.3912
C -0.5598 0.8443 2.0233
C -0.4883 -0.6467 0.0935
N 1.8035 0.6216 -2.4456
H -0.9467 1.0781 3.0055
H 2.7949 0.7657 -4.0097
C 0.9414 -0.1387 -1.8866

Vibrational wavenumbers, cm⁻¹: 54, 114, 127, 164, 173, 300, 308, 379, 409, 431, 453, 459, 538, 548, 569, 680, 681, 791, 794, 826, 842, 876, 939, 946, 966, 980, 1004, 1009, 1070, 1112, 1172, 1212, 1255, 1278, 1286, 1322, 1377, 1405, 1430, 1480, 1501, 1587, 1636, 1642, 1674, 3165, 3173, 3188, 3203, 3214, 3839
Zero-point energy: 85.2 kcal/mol
Entropy at 298.15 K (vibrations below 60 cm^-1 counted as 60): 416.6 J/(mol K)
Rotational constants (GHz): 1.478, 0.589, 0.421

O/N=C\c1cccc2nsnc12, C7H5N3OS

17
C7H5N3OS
N -0.1139 -0.4180 3.0256
H -1.6909 -0.7709 1.9024
H 1.4556 -0.0421 3.9301
C -0.6667 0.0292 -1.8996
C 1.1202 0.3271 0.2160
H 2.5144 0.9571 -1.3004
C -0.6608 -0.4430 1.8655
C -1.0609 -0.2645 -0.5565
C 1.5039 0.6165 -1.1253
C -0.1459 -0.1135 0.5369
N -1.6480 -0.1661 -2.7976
H 1.8469 0.4590 0.9976
S -2.9219 -0.6729 -1.9586
O 1.2169 0.0022 3.0016
N -2.3360 -0.6778 -0.4608
H 0.9397 0.6985 -3.1962
C 0.6473 0.4789 -2.1806

Vibrational wavenumbers, cm⁻¹: 35, 132, 174, 192, 252, 253, 405, 434, 459, 479, 538, 541, 555, 605, 645, 744, 771, 825, 846, 852, 875, 926, 929, 945, 946, 998, 1033, 1078, 1175, 1278, 1299, 1338, 1358, 1387, 1402, 1450, 1524, 1575, 1640, 1685, 3195, 3196, 3220, 3267, 3838
Zero-point energy: 73.3 kcal/mol
Entropy at 298.15 K (vibrations below 60 cm^-1 counted as 60): 400.5 J/(mol K)
Rotational constants (GHz): 1.681, 0.600, 0.442